**Computed deprotonation enthalpies of CN(C)c1cnc(N)nc1 (isolated molecules, 298.15 K, from a machine-learned potential, ±2 kJ/mol)**

ion formed	atom	deprotonation enthalpy (kJ/mol)
CN(C)c1cnc([NH-])nc1	N	1518.7